Electron affinities of radicals (computed, isolated molecules, 298.15 K, ±2 kJ/mol)

| radical | anion | electron affinity (kJ/mol) |
| --- | --- | --- |
| CSc1nccc([S])n1 | CSc1nccc([S-])n1 | 310 |